Computed isomers of C7H13OPS (isolated molecules, 298.15 K, from a machine-learned potential, ±0.8 kJ/mol)

isomer: ΔH relative to the lowest isomer listed (kJ/mol)
C=C(/C=C/P(C)C)[S@@](C)=O: 0.0
C=C(/C=C\P(C)C)[S@@](C)=O: 9.3